Bond strengths of C=Cc1ccc(S)cn1 (calculated, gas phase, 298.15 K, ±0.5 kcal/mol):

{"bond": "S-H", "radicals_formed": "C=Cc1ccc([S])cn1 + [H]", "bond_dissociation_enthalpy_kcal_per_mol": 79.3}
{"bond": "C-S", "radicals_formed": "C=Cc1cc[c]cn1 + [SH]", "bond_dissociation_enthalpy_kcal_per_mol": 88.4}
{"bond": "C-H", "radicals_formed": "C=[C]c1ccc(S)cn1 + [H]", "bond_dissociation_enthalpy_kcal_per_mol": 105.5}
{"bond": "C-H", "radicals_formed": "C=Cc1ccc(S)[c]n1 + [H]", "bond_dissociation_enthalpy_kcal_per_mol": 106.5}
{"bond": "C-H", "radicals_formed": "[CH]=Cc1ccc(S)cn1 + [H]", "bond_dissociation_enthalpy_kcal_per_mol": 111.8}
{"bond": "C-H", "radicals_formed": "C=Cc1c[c]c(S)cn1 + [H]", "bond_dissociation_enthalpy_kcal_per_mol": 112.5}
{"bond": "C-H", "radicals_formed": "C=Cc1[c]cc(S)cn1 + [H]", "bond_dissociation_enthalpy_kcal_per_mol": 112.7}
{"bond": "C-C", "radicals_formed": "[CH]=C + Sc1cc[c]nc1", "bond_dissociation_enthalpy_kcal_per_mol": 113.4}